Tautomers (calculated, gas phase, 298.15 K, from a machine-learned potential, ±0.3 kcal/mol)

tautomer A	tautomer B	ΔH (A to B) (kcal/mol)	ΔG (A to B) (kcal/mol)
O=CCP(=O)(O)O	O=P(O)(O)C=CO	0.7	1.4